Conformers of CC#C[C@H]1C(=O)OC[C@@H]1[Si](C)(C)C, computed (isolated molecules, atoms numbered as in the SMILES, hydrogens last, ±0.1 kcal/mol):

conformer: shape, relative energy (kcal/mol)
- 1: C8-C9-Si10-C11 -69°, 0.00
- 2: C8-C9-Si10-C11 62°, 1.12